Calculated isomers (gas phase, 298.15 K, machine-learned potential, ±0.014 eV)

**C15H23NO6S**

isomer: relative enthalpy (eV)
- CS(=O)(=O)[C@@H]1CC[C@@H]2CCO[C@@H]2[C@H]1CC(=O)[C@H]1C[C@@H]([N+](=O)[O-])C1: 0.000
- CS(=O)(=O)[C@@H]1CC[C@@H]2CCO[C@@H]2[C@H]1CC(=O)[C@H]1C[C@H]([N+](=O)[O-])C1: 0.051
- CS(=O)(=O)[C@@H]1CC[C@@H]2CCO[C@@H]2[C@@H]1CC(=O)[C@H]1C[C@H]([N+](=O)[O-])C1: 0.098
- CS(=O)(=O)[C@@H]1CC[C@@H]2CCO[C@@H]2[C@@H]1CC(=O)[C@H]1C[C@@H]([N+](=O)[O-])C1: 0.221

**C18H25N3O3**

- O=C(O)[C@@H](/N=C/n1cccn1)O[C@H]1CC[C@H](/C=C/C2CCC2)CC1: 0.000
- O=C(O)[C@@H](/N=C/n1cccn1)O[C@H]1CC[C@@H](/C=C/C2CCC2)CC1: 0.080
- O=C(O)[C@@H](/N=C/n1cccn1)O[C@H]1CC[C@H](/C=C\C2CCC2)CC1: 0.086
- O=C(O)[C@@H](/N=C/n1cccn1)O[C@H]1CC[C@@H](/C=C\C2CCC2)CC1: 0.217

**C8H8N4O4S2**

- CO[C@@H]1O[C@H](OC(=O)c2c[nH]nn2)S[C@@]1(S)C#N: 0.000
- CO[C@@H]1O[C@H](OC(=O)c2c[nH]nn2)S[C@]1(S)C#N: 0.024
- CO[C@@H]1O[C@@H](OC(=O)c2c[nH]nn2)S[C@@]1(S)C#N: 0.053
- CO[C@@H]1O[C@@H](OC(=O)c2c[nH]nn2)S[C@]1(S)C#N: 0.063